Conformers (calculated, gas phase, atoms numbered as in the SMILES, hydrogens last, machine-learned potential, ±0.1 kcal/mol)

CCO[C@H]1CNc2cnccc2C1:

conformer,shape,ΔE (kcal/mol)
1,C1-C2-O3-C4 176°; C2-O3-C4-C5 80°,0.00
2,C1-C2-O3-C4 -174°; C2-O3-C4-C5 168°,0.08
3,C1-C2-O3-C4 170°; C2-O3-C4-C5 59°,0.74
4,C1-C2-O3-C4 83°; C2-O3-C4-C5 88°,0.90

CCO[C@H]1CO[C@H](C(=O)OC)C1:

conformer,shape,ΔE (kcal/mol)
1,C1-C2-O3-C4 179°; C2-O3-C4-C5 79°; O6-C7-C8-O9 -38°; C7-C8-O10-C11 177°,0.00
2,C1-C2-O3-C4 -176°; C2-O3-C4-C5 173°; O6-C7-C8-O9 -31°; C7-C8-O10-C11 176°,0.08
3,C1-C2-O3-C4 178°; C2-O3-C4-C5 77°; O6-C7-C8-O9 -76°; C7-C8-O10-C11 -177°,0.11
4,C1-C2-O3-C4 -176°; C2-O3-C4-C5 171°; O6-C7-C8-O9 -35°; C7-C8-O10-C11 176°,0.42
5,C1-C2-O3-C4 -176°; C2-O3-C4-C5 -54°; O6-C7-C8-O9 -24°; C7-C8-O10-C11 176°,1.00

CCO[C@H]1CO[C@](F)(CC)O1:

conformer,shape,ΔE (kcal/mol)
1,C1-C2-O3-C4 -177°; C2-O3-C4-C5 178°; O6-C7-C9-C10 -180°,0.00
2,C1-C2-O3-C4 -177°; C2-O3-C4-C5 179°; O6-C7-C9-C10 60°,0.02
3,C1-C2-O3-C4 93°; C2-O3-C4-C5 175°; O6-C7-C9-C10 -60°,0.86
4,C1-C2-O3-C4 -77°; C2-O3-C4-C5 179°; O6-C7-C9-C10 -59°,1.11